**Calculated enthalpies of homolysis of CP(C)[SiH2]OCc1ccco1 (isolated molecules, 298.15 K, machine-learned potential, ±0.5 kcal/mol)**

bond	radicals formed	enthalpy of homolysis (kcal/mol)
C-O	CP(C)[SiH2][O] + [CH2]c1ccco1	65.0
C-P	methyl radical ([CH3]) + C[P][SiH2]OCc1ccco1	71.6
P-Si	C[P]C + [SiH2]OCc1ccco1	71.8
C-H	CP(C)[SiH2]O[CH]c1ccco1 + hydrogen atom ([H])	83.9
Si-H	CP(C)[SiH]OCc1ccco1 + hydrogen atom ([H])	90.8
C-H	[CH2]P(C)[SiH2]OCc1ccco1 + hydrogen atom ([H])	95.6
C-C	[CH2]O[SiH2]P(C)C + [c]1ccco1	109.0
O-Si	CP(C)[SiH2] + [O]Cc1ccco1	111.1
C-H	CP(C)[SiH2]OCc1cc[c]o1 + hydrogen atom ([H])	119.6
C-H	CP(C)[SiH2]OCc1c[c]co1 + hydrogen atom ([H])	120.0
C-H	CP(C)[SiH2]OCc1[c]cco1 + hydrogen atom ([H])	120.1